Computed bond lengths and angles (gas phase, atoms numbered as in the SMILES, hydrogens last):

**C=CCN(C)c1sc(/N=C/c2ccccc2)c2c1CC2**

{"bond": "C1=C2", "length_angstrom": 1.330}
{"bond": "C2-C3", "length_angstrom": 1.503}
{"bond": "C3-N4", "length_angstrom": 1.452}
{"bond": "N4-C5", "length_angstrom": 1.448}
{"bond": "N4-C6", "length_angstrom": 1.375}
{"bond": "C6:S7", "length_angstrom": 1.757}
{"bond": "S7:C8", "length_angstrom": 1.785}
{"bond": "C8-N9", "length_angstrom": 1.368}
{"bond": "N9=C10", "length_angstrom": 1.284}
{"bond": "C10-C11", "length_angstrom": 1.460}
{"bond": "C11:C12", "length_angstrom": 1.400}
{"bond": "C12:C13", "length_angstrom": 1.386}
{"bond": "C13:C14", "length_angstrom": 1.395}
{"bond": "C14:C15", "length_angstrom": 1.390}
{"bond": "C15:C16", "length_angstrom": 1.390}
{"bond": "C8:C17", "length_angstrom": 1.363}
{"bond": "C17:C18", "length_angstrom": 1.406}
{"bond": "C18-C19", "length_angstrom": 1.526}
{"bond": "C19-C20", "length_angstrom": 1.576}
{"bond": "C18:C6", "length_angstrom": 1.369}
{"bond": "C16:C11", "length_angstrom": 1.397}
{"bond": "C20-C17", "length_angstrom": 1.519}
{"bond": "C1-H21", "length_angstrom": 1.080}
{"bond": "C1-H22", "length_angstrom": 1.081}
{"bond": "C2-H23", "length_angstrom": 1.085}
{"bond": "C3-H24", "length_angstrom": 1.092}
{"bond": "C3-H25", "length_angstrom": 1.097}
{"bond": "C5-H26", "length_angstrom": 1.089}
{"bond": "C5-H27", "length_angstrom": 1.087}
{"bond": "C5-H28", "length_angstrom": 1.096}
{"bond": "C10-H29", "length_angstrom": 1.095}
{"bond": "C12-H30", "length_angstrom": 1.081}
{"bond": "C13-H31", "length_angstrom": 1.081}
{"bond": "C14-H32", "length_angstrom": 1.081}
{"bond": "C15-H33", "length_angstrom": 1.081}
{"bond": "C16-H34", "length_angstrom": 1.083}
{"bond": "C19-H35", "length_angstrom": 1.089}
{"bond": "C19-H36", "length_angstrom": 1.088}
{"bond": "C20-H37", "length_angstrom": 1.088}
{"bond": "C20-H38", "length_angstrom": 1.088}

{"angle": "C1-C2-C3", "value_degrees": 124.9}
{"angle": "C2-C3-N4", "value_degrees": 114.0}
{"angle": "C3-N4-C5", "value_degrees": 117.3}
{"angle": "C3-N4-C6", "value_degrees": 115.4}
{"angle": "C5-N4-C6", "value_degrees": 118.5}
{"angle": "N4-C6-S7", "value_degrees": 120.9}
{"angle": "N4-C6-C18", "value_degrees": 130.5}
{"angle": "S7-C6-C18", "value_degrees": 108.5}
{"angle": "C6-S7-C8", "value_degrees": 93.6}
{"angle": "S7-C8-N9", "value_degrees": 124.7}
{"angle": "S7-C8-C17", "value_degrees": 106.8}
{"angle": "N9-C8-C17", "value_degrees": 128.5}
{"angle": "C8-N9-C10", "value_degrees": 121.2}
{"angle": "N9-C10-C11", "value_degrees": 122.2}

**C=CCN(CSC)c1cnn(C(C)(C)[C@H](C)Cl)c1N(N)C=O**

{"bond": "C1=C2", "length_angstrom": 1.331}
{"bond": "C2-C3", "length_angstrom": 1.499}
{"bond": "C3-N4", "length_angstrom": 1.455}
{"bond": "N4-C5", "length_angstrom": 1.445}
{"bond": "C5-S6", "length_angstrom": 1.832}
{"bond": "S6-C7", "length_angstrom": 1.808}
{"bond": "N4-C8", "length_angstrom": 1.410}
{"bond": "C8:C9", "length_angstrom": 1.404}
{"bond": "C9:N10", "length_angstrom": 1.328}
{"bond": "N10:N11", "length_angstrom": 1.340}
{"bond": "N11-C12", "length_angstrom": 1.484}
{"bond": "C12-C13", "length_angstrom": 1.527}
{"bond": "C12-C14", "length_angstrom": 1.523}
{"bond": "C12-C15", "length_angstrom": 1.546}
{"bond": "C15-C16", "length_angstrom": 1.514}
{"bond": "C15-Cl17", "length_angstrom": 1.798}
{"bond": "N11:C18", "length_angstrom": 1.374}
{"bond": "C18-N19", "length_angstrom": 1.397}
{"bond": "N19-N20", "length_angstrom": 1.421}
{"bond": "N19-C21", "length_angstrom": 1.360}
{"bond": "C21=O22", "length_angstrom": 1.215}
{"bond": "C18:C8", "length_angstrom": 1.387}
{"bond": "C1-H23", "length_angstrom": 1.081}
{"bond": "C1-H24", "length_angstrom": 1.080}
{"bond": "C2-H25", "length_angstrom": 1.084}
{"bond": "C3-H26", "length_angstrom": 1.093}
{"bond": "C3-H27", "length_angstrom": 1.097}
{"bond": "C5-H28", "length_angstrom": 1.088}
{"bond": "C5-H29", "length_angstrom": 1.089}
{"bond": "C7-H30", "length_angstrom": 1.088}
{"bond": "C7-H31", "length_angstrom": 1.086}
{"bond": "C7-H32", "length_angstrom": 1.088}
{"bond": "C9-H33", "length_angstrom": 1.077}
{"bond": "C13-H34", "length_angstrom": 1.088}
{"bond": "C13-H35", "length_angstrom": 1.087}
{"bond": "C13-H36", "length_angstrom": 1.087}
{"bond": "C14-H37", "length_angstrom": 1.088}
{"bond": "C14-H38", "length_angstrom": 1.087}
{"bond": "C14-H39", "length_angstrom": 1.084}
{"bond": "C15-H40", "length_angstrom": 1.088}
{"bond": "C16-H41", "length_angstrom": 1.090}
{"bond": "C16-H42", "length_angstrom": 1.087}
{"bond": "C16-H43", "length_angstrom": 1.088}
{"bond": "N20-H44", "length_angstrom": 1.018}
{"bond": "N20-H45", "length_angstrom": 1.021}
{"bond": "C21-H46", "length_angstrom": 1.096}

{"angle": "C1-C2-C3", "value_degrees": 125.6}
{"angle": "C2-C3-N4", "value_degrees": 113.8}
{"angle": "C3-N4-C5", "value_degrees": 113.4}
{"angle": "C3-N4-C8", "value_degrees": 117.7}
{"angle": "C5-N4-C8", "value_degrees": 113.5}
{"angle": "N4-C5-S6", "value_degrees": 117.4}
{"angle": "C5-S6-C7", "value_degrees": 100.9}
{"angle": "N4-C8-C9", "value_degrees": 124.8}
{"angle": "N4-C8-C18", "value_degrees": 131.0}
{"angle": "C9-C8-C18", "value_degrees": 104.1}
{"angle": "C8-C9-N10", "value_degrees": 111.7}
{"angle": "C9-N10-N11", "value_degrees": 106.3}
{"angle": "N10-N11-C12", "value_degrees": 119.0}
{"angle": "N10-N11-C18", "value_degrees": 110.9}

**C=CCN1C[C@H](C)N[C@H]1SC1(CCCc2ccccc2)CCCC1**

{"bond": "C1=C2", "length_angstrom": 1.331}
{"bond": "C2-C3", "length_angstrom": 1.500}
{"bond": "C3-N4", "length_angstrom": 1.448}
{"bond": "N4-C5", "length_angstrom": 1.455}
{"bond": "C5-C6", "length_angstrom": 1.519}
{"bond": "C6-C7", "length_angstrom": 1.515}
{"bond": "C6-N8", "length_angstrom": 1.476}
{"bond": "N8-C9", "length_angstrom": 1.462}
{"bond": "C9-S10", "length_angstrom": 1.814}
{"bond": "S10-C11", "length_angstrom": 1.836}
{"bond": "C11-C12", "length_angstrom": 1.527}
{"bond": "C12-C13", "length_angstrom": 1.522}
{"bond": "C13-C14", "length_angstrom": 1.529}
{"bond": "C14-C15", "length_angstrom": 1.503}
{"bond": "C15:C16", "length_angstrom": 1.394}
{"bond": "C16:C17", "length_angstrom": 1.391}
{"bond": "C17:C18", "length_angstrom": 1.390}
{"bond": "C18:C19", "length_angstrom": 1.391}
{"bond": "C19:C20", "length_angstrom": 1.390}
{"bond": "C11-C21", "length_angstrom": 1.533}
{"bond": "C21-C22", "length_angstrom": 1.534}
{"bond": "C22-C23", "length_angstrom": 1.547}
{"bond": "C23-C24", "length_angstrom": 1.536}
{"bond": "C9-N4", "length_angstrom": 1.454}
{"bond": "C24-C11", "length_angstrom": 1.535}
{"bond": "C20:C15", "length_angstrom": 1.395}
{"bond": "C1-H25", "length_angstrom": 1.080}
{"bond": "C1-H26", "length_angstrom": 1.081}
{"bond": "C2-H27", "length_angstrom": 1.084}
{"bond": "C3-H28", "length_angstrom": 1.095}
{"bond": "C3-H29", "length_angstrom": 1.103}
{"bond": "C5-H30", "length_angstrom": 1.103}
{"bond": "C5-H31", "length_angstrom": 1.088}
{"bond": "C6-H32", "length_angstrom": 1.094}
{"bond": "C7-H33", "length_angstrom": 1.089}
{"bond": "C7-H34", "length_angstrom": 1.089}
{"bond": "C7-H35", "length_angstrom": 1.091}
{"bond": "N8-H36", "length_angstrom": 1.010}
{"bond": "C9-H37", "length_angstrom": 1.100}
{"bond": "C12-H38", "length_angstrom": 1.094}
{"bond": "C12-H39", "length_angstrom": 1.096}
{"bond": "C13-H40", "length_angstrom": 1.092}
{"bond": "C13-H41", "length_angstrom": 1.093}
{"bond": "C14-H42", "length_angstrom": 1.093}
{"bond": "C14-H43", "length_angstrom": 1.093}
{"bond": "C16-H44", "length_angstrom": 1.083}
{"bond": "C17-H45", "length_angstrom": 1.081}
{"bond": "C18-H46", "length_angstrom": 1.081}
{"bond": "C19-H47", "length_angstrom": 1.081}
{"bond": "C20-H48", "length_angstrom": 1.083}
{"bond": "C21-H49", "length_angstrom": 1.090}
{"bond": "C21-H50", "length_angstrom": 1.094}
{"bond": "C22-H51", "length_angstrom": 1.089}
{"bond": "C22-H52", "length_angstrom": 1.089}
{"bond": "C23-H53", "length_angstrom": 1.088}
{"bond": "C23-H54", "length_angstrom": 1.089}
{"bond": "C24-H55", "length_angstrom": 1.094}
{"bond": "C24-H56", "length_angstrom": 1.090}

{"angle": "C1-C2-C3", "value_degrees": 124.8}
{"angle": "C2-C3-N4", "value_degrees": 113.4}
{"angle": "C3-N4-C5", "value_degrees": 114.8}
{"angle": "C3-N4-C9", "value_degrees": 113.2}
{"angle": "C5-N4-C9", "value_degrees": 104.2}
{"angle": "N4-C5-C6", "value_degrees": 102.4}
{"angle": "C5-C6-C7", "value_degrees": 114.1}
{"angle": "C5-C6-N8", "value_degrees": 102.0}
{"angle": "C7-C6-N8", "value_degrees": 111.8}
{"angle": "C6-N8-C9", "value_degrees": 108.1}
{"angle": "N8-C9-S10", "value_degrees": 114.0}
{"angle": "N8-C9-N4", "value_degrees": 105.6}
{"angle": "S10-C9-N4", "value_degrees": 109.4}
{"angle": "C9-S10-C11", "value_degrees": 102.2}

**C=CCNS(=O)(=O)[C@]1(Cl)SC[C@H](P(C)C)[C@H]1C(F)(F)F**

{"bond": "C1=C2", "length_angstrom": 1.330}
{"bond": "C2-C3", "length_angstrom": 1.500}
{"bond": "C3-N4", "length_angstrom": 1.456}
{"bond": "N4-S5", "length_angstrom": 1.603}
{"bond": "S5=O6", "length_angstrom": 1.430}
{"bond": "S5=O7", "length_angstrom": 1.425}
{"bond": "S5-C8", "length_angstrom": 1.836}
{"bond": "C8-Cl9", "length_angstrom": 1.777}
{"bond": "C8-S10", "length_angstrom": 1.801}
{"bond": "S10-C11", "length_angstrom": 1.806}
{"bond": "C11-C12", "length_angstrom": 1.528}
{"bond": "C12-P13", "length_angstrom": 1.870}
{"bond": "P13-C14", "length_angstrom": 1.835}
{"bond": "P13-C15", "length_angstrom": 1.838}
{"bond": "C12-C16", "length_angstrom": 1.552}
{"bond": "C16-C17", "length_angstrom": 1.523}
{"bond": "C17-F18", "length_angstrom": 1.337}
{"bond": "C17-F19", "length_angstrom": 1.337}
{"bond": "C17-F20", "length_angstrom": 1.332}
{"bond": "C16-C8", "length_angstrom": 1.562}
{"bond": "C1-H21", "length_angstrom": 1.081}
{"bond": "C1-H22", "length_angstrom": 1.080}
{"bond": "C2-H23", "length_angstrom": 1.084}
{"bond": "C3-H24", "length_angstrom": 1.089}
{"bond": "C3-H25", "length_angstrom": 1.092}
{"bond": "N4-H26", "length_angstrom": 1.009}
{"bond": "C11-H27", "length_angstrom": 1.085}
{"bond": "C11-H28", "length_angstrom": 1.088}
{"bond": "C12-H29", "length_angstrom": 1.093}
{"bond": "C14-H30", "length_angstrom": 1.088}
{"bond": "C14-H31", "length_angstrom": 1.089}
{"bond": "C14-H32", "length_angstrom": 1.090}
{"bond": "C15-H33", "length_angstrom": 1.089}
{"bond": "C15-H34", "length_angstrom": 1.090}
{"bond": "C15-H35", "length_angstrom": 1.090}
{"bond": "C16-H36", "length_angstrom": 1.093}

{"angle": "C1-C2-C3", "value_degrees": 125.5}
{"angle": "C2-C3-N4", "value_degrees": 112.0}
{"angle": "C3-N4-S5", "value_degrees": 124.4}
{"angle": "N4-S5-O6", "value_degrees": 107.6}
{"angle": "N4-S5-O7", "value_degrees": 108.6}
{"angle": "N4-S5-C8", "value_degrees": 107.2}
{"angle": "O6-S5-O7", "value_degrees": 121.1}
{"angle": "O6-S5-C8", "value_degrees": 104.2}
{"angle": "O7-S5-C8", "value_degrees": 107.3}
{"angle": "S5-C8-Cl9", "value_degrees": 105.8}
{"angle": "S5-C8-S10", "value_degrees": 110.4}
{"angle": "S5-C8-C16", "value_degrees": 107.2}
{"angle": "Cl9-C8-S10", "value_degrees": 107.6}
{"angle": "Cl9-C8-C16", "value_degrees": 117.6}

**C=CCNS(=O)(=O)[C@]1(Cl)SC[C@H](P(C)C)[C@@H]1C(F)(F)F**

{"bond": "C1=C2", "length_angstrom": 1.330}
{"bond": "C2-C3", "length_angstrom": 1.500}
{"bond": "C3-N4", "length_angstrom": 1.452}
{"bond": "N4-S5", "length_angstrom": 1.599}
{"bond": "S5=O6", "length_angstrom": 1.424}
{"bond": "S5=O7", "length_angstrom": 1.422}
{"bond": "S5-C8", "length_angstrom": 1.840}
{"bond": "C8-Cl9", "length_angstrom": 1.811}
{"bond": "C8-S10", "length_angstrom": 1.803}
{"bond": "S10-C11", "length_angstrom": 1.822}
{"bond": "C11-C12", "length_angstrom": 1.527}
{"bond": "C12-P13", "length_angstrom": 1.868}
{"bond": "P13-C14", "length_angstrom": 1.839}
{"bond": "P13-C15", "length_angstrom": 1.837}
{"bond": "C12-C16", "length_angstrom": 1.544}
{"bond": "C16-C17", "length_angstrom": 1.524}
{"bond": "C17-F18", "length_angstrom": 1.336}
{"bond": "C17-F19", "length_angstrom": 1.337}
{"bond": "C17-F20", "length_angstrom": 1.339}
{"bond": "C16-C8", "length_angstrom": 1.555}
{"bond": "C1-H21", "length_angstrom": 1.080}
{"bond": "C1-H22", "length_angstrom": 1.081}
{"bond": "C2-H23", "length_angstrom": 1.084}
{"bond": "C3-H24", "length_angstrom": 1.089}
{"bond": "C3-H25", "length_angstrom": 1.092}
{"bond": "N4-H26", "length_angstrom": 1.006}
{"bond": "C11-H27", "length_angstrom": 1.087}
{"bond": "C11-H28", "length_angstrom": 1.088}
{"bond": "C12-H29", "length_angstrom": 1.093}
{"bond": "C14-H30", "length_angstrom": 1.089}
{"bond": "C14-H31", "length_angstrom": 1.090}
{"bond": "C14-H32", "length_angstrom": 1.092}
{"bond": "C15-H33", "length_angstrom": 1.090}
{"bond": "C15-H34", "length_angstrom": 1.092}
{"bond": "C15-H35", "length_angstrom": 1.088}
{"bond": "C16-H36", "length_angstrom": 1.089}

{"angle": "C1-C2-C3", "value_degrees": 125.5}
{"angle": "C2-C3-N4", "value_degrees": 112.2}
{"angle": "C3-N4-S5", "value_degrees": 125.4}
{"angle": "N4-S5-O6", "value_degrees": 107.5}
{"angle": "N4-S5-O7", "value_degrees": 107.9}
{"angle": "N4-S5-C8", "value_degrees": 107.9}
{"angle": "O6-S5-O7", "value_degrees": 123.0}
{"angle": "O6-S5-C8", "value_degrees": 103.6}
{"angle": "O7-S5-C8", "value_degrees": 106.2}
{"angle": "S5-C8-Cl9", "value_degrees": 102.5}
{"angle": "S5-C8-S10", "value_degrees": 108.2}
{"angle": "S5-C8-C16", "value_degrees": 121.2}
{"angle": "Cl9-C8-S10", "value_degrees": 111.5}
{"angle": "Cl9-C8-C16", "value_degrees": 105.5}

**C=CCNS(=O)(=O)[C@]1(Cl)SC[C@@H](P(C)C)[C@@H]1C(F)(F)F**

{"bond": "C1=C2", "length_angstrom": 1.331}
{"bond": "C2-C3", "length_angstrom": 1.496}
{"bond": "C3-N4", "length_angstrom": 1.462}
{"bond": "N4-S5", "length_angstrom": 1.605}
{"bond": "S5=O6", "length_angstrom": 1.422}
{"bond": "S5=O7", "length_angstrom": 1.427}
{"bond": "S5-C8", "length_angstrom": 1.844}
{"bond": "C8-Cl9", "length_angstrom": 1.785}
{"bond": "C8-S10", "length_angstrom": 1.811}
{"bond": "S10-C11", "length_angstrom": 1.817}
{"bond": "C11-C12", "length_angstrom": 1.528}
{"bond": "C12-P13", "length_angstrom": 1.872}
{"bond": "P13-C14", "length_angstrom": 1.840}
{"bond": "P13-C15", "length_angstrom": 1.838}
{"bond": "C12-C16", "length_angstrom": 1.537}
{"bond": "C16-C17", "length_angstrom": 1.520}
{"bond": "C17-F18", "length_angstrom": 1.337}
{"bond": "C17-F19", "length_angstrom": 1.342}
{"bond": "C17-F20", "length_angstrom": 1.335}
{"bond": "C16-C8", "length_angstrom": 1.549}
{"bond": "C1-H21", "length_angstrom": 1.080}
{"bond": "C1-H22", "length_angstrom": 1.082}
{"bond": "C2-H23", "length_angstrom": 1.083}
{"bond": "C3-H24", "length_angstrom": 1.091}
{"bond": "C3-H25", "length_angstrom": 1.088}
{"bond": "N4-H26", "length_angstrom": 1.008}
{"bond": "C11-H27", "length_angstrom": 1.086}
{"bond": "C11-H28", "length_angstrom": 1.091}
{"bond": "C12-H29", "length_angstrom": 1.091}
{"bond": "C14-H30", "length_angstrom": 1.091}
{"bond": "C14-H31", "length_angstrom": 1.090}
{"bond": "C14-H32", "length_angstrom": 1.088}
{"bond": "C15-H33", "length_angstrom": 1.086}
{"bond": "C15-H34", "length_angstrom": 1.090}
{"bond": "C15-H35", "length_angstrom": 1.091}
{"bond": "C16-H36", "length_angstrom": 1.094}

{"angle": "C1-C2-C3", "value_degrees": 123.0}
{"angle": "C2-C3-N4", "value_degrees": 109.4}
{"angle": "C3-N4-S5", "value_degrees": 125.0}
{"angle": "N4-S5-O6", "value_degrees": 107.7}
{"angle": "N4-S5-O7", "value_degrees": 106.7}
{"angle": "N4-S5-C8", "value_degrees": 109.5}
{"angle": "O6-S5-O7", "value_degrees": 122.5}
{"angle": "O6-S5-C8", "value_degrees": 104.8}
{"angle": "O7-S5-C8", "value_degrees": 105.1}
{"angle": "S5-C8-Cl9", "value_degrees": 106.9}
{"angle": "S5-C8-S10", "value_degrees": 105.7}
{"angle": "S5-C8-C16", "value_degrees": 117.9}
{"angle": "Cl9-C8-S10", "value_degrees": 109.8}
{"angle": "Cl9-C8-C16", "value_degrees": 111.2}